Isomers, computed (isolated molecules, 298.15 K, ±0.2 kcal/mol):

**C10H16O**

| isomer | ΔH relative to the lowest isomer listed (kcal/mol) |
| --- | --- |
| C1CO[C@@H]2C[C@H]3CCC[C@@]32C1 | 65.0 |
| C1CO[C@@H]2C[C@@H]3CCC[C@]32C1 | 22.3 |
| C1CO[C@@H]2C[C@@H]3CCC[C@@]32C1 | 9.7 |
| C1CO[C@@H]2C[C@H]3CCC[C@]32C1 | 0.0 |

**C3H6NP**

| isomer | ΔH relative to the lowest isomer listed (kcal/mol) |
| --- | --- |
| C#CC[P@@H]N | 28.5 |
| N#CCCP | 4.8 |
| C[P@@H]CC#N | 0.0 |

**C8H14O2**

| isomer | ΔH relative to the lowest isomer listed (kcal/mol) |
| --- | --- |
| CO/C=C\OCC1CCC1 | 0.6 |
| CO/C=C/OCC1CCC1 | 0.0 |